Enthalpies of homolysis (computed, gas phase, 298.15 K, some bonds left out, ±0.5 kcal/mol)

C=CC(C)(C)CSC

bond: radicals formed, enthalpy of homolysis (kcal/mol)
C-H: [CH]=CC(C)(C)CSC + [H], 110.6
C-H: C=[C]C(C)(C)CSC + [H], 107.5
C-H: [CH2]C(C)(C=C)CSC + [H], 102.4
C-C: [CH]=C + CSC[C](C)C, 95.5
C-H: [CH2]SCC(C)(C)C=C + [H], 93.5
C-H: C=CC(C)(C)[CH]SC + [H], 92.8
C-S: [CH2]C(C)(C)C=C + C[S], 73.1
C-S: C=CC(C)(C)C[S] + [CH3], 72.5
C-C: C=C[C](C)CSC + [CH3], 71.1
C-C: C=C[C](C)C + [CH2]SC, 64.5

C=CNC(C=C)C=C

C-H: [CH]=CNC(C=C)C=C + [H], 112.6
C-H: [CH]=CC(C=C)NC=C + [H], 111.7
C-H: C=[C]C(C=C)NC=C + [H], 107.8
C-H: C=[C]NC(C=C)C=C + [H], 106.5
C-N: [CH]=C + C=CC([NH])C=C, 100.1
N-H: C=C[N]C(C=C)C=C + [H], 85.6
C-C: C=C[CH]NC=C + [CH]=C, 77.4
C-H: C=CN[C](C=C)C=C + [H], 71.8
C-N: C=C[NH] + C=C[CH]C=C, 46.7

CC(CCl)CC(=O)O

O-H: CC(CCl)CC([O])=O + [H], 110.3
C-O: CC(CCl)C[C]=O + [OH], 109.8
C-H: [CH2]C(CCl)CC(=O)O + [H], 102.9
C-H: CC([CH]Cl)CC(=O)O + [H], 98.4
C-H: C[C](CCl)CC(=O)O + [H], 96.8
C-H: CC([CH]C(=O)O)CCl + [H], 95.3
C-C: [CH2]C(C)CCl + O=[C]O, 93.9
C-C: [CH3] + O=C(O)C[CH]CCl, 89.0
C-C: C[CH]CC(=O)O + [CH2]Cl, 88.3
C-Cl: [CH2]C(C)CC(=O)O + [Cl], 86.1
C-C: C[CH]CCl + [CH2]C(=O)O, 84.3

CCC=CS(C)(=O)=O

C-H: CCC=[C]S(C)(=O)=O + [H], 111.6
C-H: CC[C]=CS(C)(=O)=O + [H], 107.4
C-H: [CH2]S(=O)(=O)C=CCC + [H], 104.2
C-H: [CH2]CC=CS(C)(=O)=O + [H], 102.4
C-C: [CH2]C + [CH]=CS(C)(=O)=O, 102.0
C-H: C[CH]C=CS(C)(=O)=O + [H], 84.5
C-S: [CH]=CCC + C[S](=O)=O, 82.7
C-C: [CH3] + [CH2]C=CS(C)(=O)=O, 76.1
C-S: CCC=C[S](=O)=O + [CH3], 71.8

CN(CBr)C(=O)CS

C-H: [CH2]N(CBr)C(=O)CS + [H], 96.3
C-N: C[N]CBr + O=[C]CS, 92.5
C-N: [CH3] + O=C(CS)[N]CBr, 92.3
C-N: C[N]C(=O)CS + [CH2]Br, 91.3
S-H: CN(CBr)C(=O)C[S] + [H], 87.8
C-H: CN(CBr)C(=O)[CH]S + [H], 84.8
C-C: CN([C]=O)CBr + [CH2]S, 80.1
C-S: [CH2]C(=O)N(C)CBr + [SH], 70.5
C-Br: [CH2]N(C)C(=O)CS + [Br], 65.1